## Conformers, calculated (gas phase, atoms numbered as in the SMILES, hydrogens last, ±0.004 eV)

### CN(C)c1nnccc1OC(=O)[C@@]1(C)[C@H](F)C[C@H](S(N)(=O)=O)[C@@H]1N

| conformer | shape | energy above the lowest (eV) |
| --- | --- | --- |
| 1 | C1-N2-C4-N5 111°; C8-C9-O10-C11 100°; C9-O10-C11-O12 -9°; O10-C11-C13-C14 61°; C17-C18-S19-N20 -50° | 0.000 |
| 2 | C1-N2-C4-N5 18°; C8-C9-O10-C11 -88°; C9-O10-C11-O12 5°; O10-C11-C13-C14 -125°; C17-C18-S19-N20 -54° | 0.034 |
| 3 | C1-N2-C4-N5 -114°; C8-C9-O10-C11 -98°; C9-O10-C11-O12 6°; O10-C11-C13-C14 -62°; C17-C18-S19-N20 -171°; hydrogen bond N20-H···N24 2.22 Å | 0.050 |
| 4 | C1-N2-C4-N5 -124°; C8-C9-O10-C11 50°; C9-O10-C11-O12 0°; O10-C11-C13-C14 -164°; C17-C18-S19-N20 175°; hydrogen bond N20-H···N24 2.20 Å | 0.058 |
| 5 | C1-N2-C4-N5 112°; C8-C9-O10-C11 99°; C9-O10-C11-O12 -9°; O10-C11-C13-C14 55°; C17-C18-S19-N20 67° | 0.068 |

### C=C[C@@H](C=O)COC

| conformer | shape | energy above the lowest (eV) |
| --- | --- | --- |
| 1 | C1-C2-C3-C4 114°; C2-C3-C4-O5 92°; C2-C3-C6-O7 173°; C3-C6-O7-C8 174° | 0.000 |
| 2 | C1-C2-C3-C4 104°; C2-C3-C4-O5 120°; C2-C3-C6-O7 64°; C3-C6-O7-C8 -179° | 0.001 |
| 3 | C1-C2-C3-C4 104°; C2-C3-C4-O5 148°; C2-C3-C6-O7 -54°; C3-C6-O7-C8 -171° | 0.011 |
| 4 | C1-C2-C3-C4 -22°; C2-C3-C4-O5 122°; C2-C3-C6-O7 61°; C3-C6-O7-C8 -178° | 0.013 |
| 5 | C1-C2-C3-C4 -130°; C2-C3-C4-O5 -8°; C2-C3-C6-O7 174°; C3-C6-O7-C8 180° | 0.051 |